# Electron affinities of radicals, calculated (isolated molecules, 298.15 K, ±0.5 kcal/mol)

radical: anion, electron affinity (kcal/mol)
C=CCC#CCC[NH]: C=CCC#CCC[NH-], 21.4
C=CCC#CC[NH]: C=CCC#CC[NH-], 23.2
C=CCC#CC[N]C(C)=O: C=CCC#CC[N-]C(C)=O, 66.8
[CH2]C(=O)NCC#CCC=C: C=CCC#CCNC([CH2-])=O, 38.1
C=CCC#CC[O]: C=CCC#CC[O-], 48.6
C=CCC#C[CH]S(C)=O: C=CCC#C[CH-]S(C)=O, 44.8
[CH2]S(=O)CC#CCC=C: C=CCC#CCS([CH2-])=O, 44.3